Computed conformers (isolated molecules, atoms numbered as in the SMILES, hydrogens last, from a machine-learned potential, ±0.1 kcal/mol)

CS(=O)(=O)C/C(CC#N)=N/O

conformer	shape	ΔE (kcal/mol)
1	C1-S2-C5-C6 -71°; S2-C5-C6-C7 -81°; C5-C6-C7-C8 -60°; C6-N10-O11-H19 -177°	0.00
2	C1-S2-C5-C6 57°; S2-C5-C6-C7 61°; C5-C6-C7-C8 -108°; C6-N10-O11-H19 -180°	0.47
3	C1-S2-C5-C6 132°; S2-C5-C6-C7 -72°; C5-C6-C7-C8 -15°; C6-N10-O11-H19 180°	0.75
4	C1-S2-C5-C6 161°; S2-C5-C6-C7 -75°; C5-C6-C7-C8 -29°; C6-N10-O11-H19 -179°	1.13

CS(=O)(=O)C/C(CC#N)=N\O

conformer	shape	ΔE (kcal/mol)
1	C1-S2-C5-C6 -68°; S2-C5-C6-C7 -82°; C5-C6-C7-C8 -61°; C6-N10-O11-H19 176°	0.00
2	C1-S2-C5-C6 -175°; S2-C5-C6-C7 79°; C5-C6-C7-C8 57°; C6-N10-O11-H19 180°	2.00
3	C1-S2-C5-C6 -55°; S2-C5-C6-C7 -65°; C5-C6-C7-C8 106°; C6-N10-O11-H19 179°	2.90

C=C[C@H](CO)O/C=C\c1ccncc1

conformer	shape	ΔE (kcal/mol)
1	C1-C2-C3-C4 112°; C2-C3-C4-O5 175°; C3-C4-O5-H21 58°; C2-C3-O6-C7 -80°; C3-O6-C7-C8 171°	0.00
2	C1-C2-C3-C4 -116°; C2-C3-C4-O5 179°; C3-C4-O5-H21 54°; C2-C3-O6-C7 -72°; C3-O6-C7-C8 -178°	0.37
3	C1-C2-C3-C4 -122°; C2-C3-C4-O5 -58°; C3-C4-O5-H21 -58°; C2-C3-O6-C7 -63°; C3-O6-C7-C8 -178°	1.17
4	C1-C2-C3-C4 -123°; C2-C3-C4-O5 -59°; C3-C4-O5-H21 -58°; C2-C3-O6-C7 -63°; C3-O6-C7-C8 178°	1.19
5	C1-C2-C3-C4 -122°; C2-C3-C4-O5 -61°; C3-C4-O5-H21 -59°; C2-C3-O6-C7 -160°; C3-O6-C7-C8 -157°	2.05

C[Si](C)(C)NC(=O)NC=O

conformer	shape	ΔE (kcal/mol)
1	C1-Si2-N5-C6 -180°; Si2-N5-C6-O7 0°; N5-C6-N8-C9 0°; C6-N8-C9-O10 0°; hydrogen bond N5-H···O10 1.93 Å	0.00
2	C1-Si2-N5-C6 -61°; Si2-N5-C6-O7 0°; N5-C6-N8-C9 180°; C6-N8-C9-O10 -179°	3.71
3	C1-Si2-N5-C6 180°; Si2-N5-C6-O7 0°; N5-C6-N8-C9 -4°; C6-N8-C9-O10 -179°	5.33
4	C1-Si2-N5-C6 59°; Si2-N5-C6-O7 -174°; N5-C6-N8-C9 -179°; C6-N8-C9-O10 -179°	6.07

c1coc([C@H]2C[C@@H]2[C@H]2CO2)c1

conformer	shape	ΔE (kcal/mol)
1	O3-C4-C5-C6 -36°; C6-C7-C8-C9 -116°	0.00
2	O3-C4-C5-C6 -158°; C6-C7-C8-C9 -115°	0.44
3	O3-C4-C5-C6 83°; C6-C7-C8-C9 122°	1.73
4	O3-C4-C5-C6 -159°; C6-C7-C8-C9 -12°	2.09

CP(C)[C@H]1N[C@@H]1c1ccncc1

conformer	shape	ΔE (kcal/mol)
1	C1-P2-C4-N5 -164°; N5-C6-C7-C8 168°	0.00
2	C1-P2-C4-N5 64°; N5-C6-C7-C8 169°	1.85
3	C1-P2-C4-N5 -164°; N5-C6-C7-C8 80°	2.87
4	C1-P2-C4-N5 -175°; N5-C6-C7-C8 -123°	3.88